Conformers, computed (gas phase, atoms numbered as in the SMILES, hydrogens last, ±0.4 kJ/mol)

**c1cc(O[C@H]2CC[C@H]3COC[C@H]32)c[nH]1**

conformer	shape	energy above the lowest (kJ/mol)
1	C2-C3-O4-C5 -179°; C3-O4-C5-C6 168°	0.00
2	C2-C3-O4-C5 178°; C3-O4-C5-C6 78°	2.20
3	C2-C3-O4-C5 -25°; C3-O4-C5-C6 178°	2.95
4	C2-C3-O4-C5 178°; C3-O4-C5-C6 79°	6.36
5	C2-C3-O4-C5 -117°; C3-O4-C5-C6 66°	8.10

**c1cc(O[C@H]2CC[C@@H]3COC[C@H]32)c[nH]1**

conformer	shape	energy above the lowest (kJ/mol)
1	C2-C3-O4-C5 -179°; C3-O4-C5-C6 165°	0.00
2	C2-C3-O4-C5 177°; C3-O4-C5-C6 76°	1.00
3	C2-C3-O4-C5 -6°; C3-O4-C5-C6 168°	2.68
4	C2-C3-O4-C5 -2°; C3-O4-C5-C6 76°	3.90
5	C2-C3-O4-C5 84°; C3-O4-C5-C6 -47°	24.74

**CC(C)c1nc(S)nn1CC[C@H]1CCCC[C@H]2CCC[C@@H]21**

conformer	shape	energy above the lowest (kJ/mol)
1	C1-C2-C4-N5 -41°; N5-C6-S7-H29 -179°; N8-N9-C10-C11 72°; N9-C10-C11-C12 64°; C10-C11-C12-C13 76°	0.00
2	C1-C2-C4-N5 41°; N5-C6-S7-H29 1°; N8-N9-C10-C11 -97°; N9-C10-C11-C12 56°; C10-C11-C12-C13 71°	3.71
3	C1-C2-C4-N5 -56°; N5-C6-S7-H29 1°; N8-N9-C10-C11 -94°; N9-C10-C11-C12 57°; C10-C11-C12-C13 66°	6.36
4	C1-C2-C4-N5 34°; N5-C6-S7-H29 -179°; N8-N9-C10-C11 -85°; N9-C10-C11-C12 177°; C10-C11-C12-C13 73°	10.05

**C=CCOC(=S)CS**

conformer	shape	energy above the lowest (kJ/mol)
1	C1-C2-C3-O4 -123°; C2-C3-O4-C5 -177°; C3-O4-C5-S6 -3°; O4-C5-C7-S8 -87°; C5-C7-S8-H16 -65°	0.00
2	C1-C2-C3-O4 -124°; C2-C3-O4-C5 180°; C3-O4-C5-S6 2°; O4-C5-C7-S8 86°; C5-C7-S8-H16 65°	0.57
3	C1-C2-C3-O4 3°; C2-C3-O4-C5 -178°; C3-O4-C5-S6 -3°; O4-C5-C7-S8 -85°; C5-C7-S8-H16 -65°	1.31
4	C1-C2-C3-O4 123°; C2-C3-O4-C5 180°; C3-O4-C5-S6 -2°; O4-C5-C7-S8 -71°; C5-C7-S8-H16 65°	1.56
5	C1-C2-C3-O4 -123°; C2-C3-O4-C5 -177°; C3-O4-C5-S6 -2°; O4-C5-C7-S8 -71°; C5-C7-S8-H16 67°	1.72

**O=C(Nc1nnc(OCNO)[nH]1)N[C@H]1CC[C@H]2CCC[C@@H]2C1**

conformer	shape	energy above the lowest (kJ/mol)
1	O1-C2-N3-C4 -3°; C2-N3-C4-N5 -174°; N6-C7-O8-C9 4°; C7-O8-C9-N10 -66°; O8-C9-N10-O11 -57°; N13 on C14 axial; C18 on C17 equatorial; C20 on C21 equatorial; hydrogen bond N10-H···N6 2.27 Å; hydrogen bond N12-H···O1 2.07 Å	0.00
2	O1-C2-N3-C4 -3°; C2-N3-C4-N5 -176°; N6-C7-O8-C9 4°; C7-O8-C9-N10 176°; O8-C9-N10-O11 -61°; N13 on C14 axial; C18 on C17 equatorial; C20 on C21 equatorial; hydrogen bond N12-H···O1 2.05 Å	15.23
3	O1-C2-N3-C4 2°; C2-N3-C4-N5 177°; N6-C7-O8-C9 -2°; C7-O8-C9-N10 66°; O8-C9-N10-O11 57°; hydrogen bond N10-H···N6 2.29 Å; hydrogen bond N12-H···O1 2.07 Å	21.10
4	O1-C2-N3-C4 -2°; C2-N3-C4-N5 -178°; N6-C7-O8-C9 -2°; C7-O8-C9-N10 66°; O8-C9-N10-O11 57°; hydrogen bond N10-H···N6 2.28 Å; hydrogen bond N12-H···O1 2.07 Å	22.97
5	O1-C2-N3-C4 5°; C2-N3-C4-N5 174°; N6-C7-O8-C9 -18°; C7-O8-C9-N10 69°; O8-C9-N10-O11 -87°; hydrogen bond O11-H···N6 1.80 Å; hydrogen bond N12-H···O1 2.06 Å	23.59

**O=C(Nc1nnc(OCNO)[nH]1)N[C@H]1CC[C@@H]2CCC[C@@H]2C1**

conformer	shape	energy above the lowest (kJ/mol)
1	O1-C2-N3-C4 -1°; C2-N3-C4-N5 -178°; N6-C7-O8-C9 2°; C7-O8-C9-N10 -67°; O8-C9-N10-O11 -57°; N13 on C14 equatorial; C18 on C17 equatorial; C20 on C21 axial; hydrogen bond N10-H···N6 2.29 Å; hydrogen bond N12-H···O1 2.07 Å	0.00
2	O1-C2-N3-C4 4°; C2-N3-C4-N5 174°; N6-C7-O8-C9 3°; C7-O8-C9-N10 177°; O8-C9-N10-O11 -84°; N13 on C14 equatorial; C18 on C17 equatorial; C20 on C21 axial; hydrogen bond N12-H···O1 2.07 Å	15.66
3	O1-C2-N3-C4 2°; C2-N3-C4-N5 177°; N6-C7-O8-C9 2°; C7-O8-C9-N10 178°; O8-C9-N10-O11 -61°; N13 on C14 axial; C18 on C17 axial; C20 on C21 equatorial; hydrogen bond N12-H···O1 2.05 Å	18.15
4	O1-C2-N3-C4 3°; C2-N3-C4-N5 177°; N6-C7-O8-C9 -3°; C7-O8-C9-N10 -177°; O8-C9-N10-O11 64°; N13 on C14 equatorial; C18 on C17 equatorial; C20 on C21 axial; hydrogen bond N12-H···O1 2.07 Å	19.09
5	O1-C2-N3-C4 -4°; C2-N3-C4-N5 -174°; N6-C7-O8-C9 3°; C7-O8-C9-N10 -179°; O8-C9-N10-O11 -63°; hydrogen bond N12-H···O1 2.06 Å	23.58